Bonds broken and formed, computed (gas phase, 298.15 K, bond dissociation enthalpies in kcal/mol, machine-learned potential, ±0.5 kcal/mol)

C#Cc1ccc(N)cc1 + O -> C#CO + Nc1ccccc1; broken C-C in C#Cc1ccc(N)cc1 141.3, O-H in O 118.6; formed C-O in C#CO 122.4, C-H in Nc1ccccc1 113.6; ΔH 259.9 - 236.0 = 23.9 kcal/mol

C#Cc1ccc([N+](=O)[O-])cc1 + F -> C#Cc1ccc(F)cc1 + O=[NH+][O-]; broken C-N in C#Cc1ccc([N+](=O)[O-])cc1 73.2, F-H in F 136.3; formed C-F in C#Cc1ccc(F)cc1 126.6, N-H in O=[NH+][O-] 70.4; ΔH 209.5 - 197.0 = 12.5 kcal/mol

C#Cc1ccccc1 + CCl -> C#Cc1ccc(C)cc1 + Cl; broken C-H in C#Cc1ccccc1 113.0, C-Cl in CCl 83.6; formed C-C in C#Cc1ccc(C)cc1 103.6, H-Cl in Cl 103.0; ΔH 196.6 - 206.6 = -10.0 kcal/mol